Proton affinities (computed, isolated molecules, 298.15 K, from a machine-learned potential, ±2 kJ/mol):

CSc1cc(SC)c(SC)o1

ion formed: atom | proton affinity (kJ/mol)
- CSc1cc([SH+]C)c(SC)o1: S | 854.2
- CSc1cc(SC)c([SH+]C)o1: S | 840.8
- CSc1cc([SH+]C)oc1SC: S | 828.4

CSc1cc([N+](=O)[O-])oc1C

- C[SH+]c1cc([N+](=O)[O-])oc1C: S | 786.2